Bond strengths, computed (gas phase, 298.15 K, machine-learned potential, ±0.5 kcal/mol)

C#CC(CCCC)CN(C)C

{"bond": "C-C", "radicals_formed": "[C]#C + CCCC[CH]CN(C)C", "bond_dissociation_enthalpy_kcal_per_mol": 123.4}
{"bond": "C-C", "radicals_formed": "C#C[CH]CN(C)C + [CH2]CCC", "bond_dissociation_enthalpy_kcal_per_mol": 77.2}
{"bond": "C-C", "radicals_formed": "C#CC([CH2])CN(C)C + [CH2]CC", "bond_dissociation_enthalpy_kcal_per_mol": 89.9}
{"bond": "C-C", "radicals_formed": "C#CC(C[CH2])CN(C)C + ethyl radical ([CH2]C)", "bond_dissociation_enthalpy_kcal_per_mol": 88.2}
{"bond": "C-C", "radicals_formed": "C#CC(CC[CH2])CN(C)C + methyl radical ([CH3])", "bond_dissociation_enthalpy_kcal_per_mol": 88.8}
{"bond": "C-C", "radicals_formed": "C#C[CH]CCCC + [CH2]N(C)C", "bond_dissociation_enthalpy_kcal_per_mol": 69.3}
{"bond": "C-N", "radicals_formed": "C#CC([CH2])CCCC + C[N]C", "bond_dissociation_enthalpy_kcal_per_mol": 80.0}
{"bond": "C-N", "radicals_formed": "C#CC(CCCC)C[N]C + methyl radical ([CH3])", "bond_dissociation_enthalpy_kcal_per_mol": 77.5}
{"bond": "C-H", "radicals_formed": "[C]#CC(CCCC)CN(C)C + hydrogen atom ([H])", "bond_dissociation_enthalpy_kcal_per_mol": 133.0}
{"bond": "C-H", "radicals_formed": "C#C[C](CCCC)CN(C)C + hydrogen atom ([H])", "bond_dissociation_enthalpy_kcal_per_mol": 85.8}
{"bond": "C-H", "radicals_formed": "C#CC([CH]CCC)CN(C)C + hydrogen atom ([H])", "bond_dissociation_enthalpy_kcal_per_mol": 99.7}
{"bond": "C-H", "radicals_formed": "C#CC(C[CH]CC)CN(C)C + hydrogen atom ([H])", "bond_dissociation_enthalpy_kcal_per_mol": 98.9}
{"bond": "C-H", "radicals_formed": "C#CC(CC[CH]C)CN(C)C + hydrogen atom ([H])", "bond_dissociation_enthalpy_kcal_per_mol": 98.1}
{"bond": "C-H", "radicals_formed": "C#CC(CCC[CH2])CN(C)C + hydrogen atom ([H])", "bond_dissociation_enthalpy_kcal_per_mol": 101.2}
{"bond": "C-H", "radicals_formed": "C#CC([CH]N(C)C)CCCC + hydrogen atom ([H])", "bond_dissociation_enthalpy_kcal_per_mol": 92.7}
{"bond": "C-H", "radicals_formed": "C#CC(CCCC)CN([CH2])C + hydrogen atom ([H])", "bond_dissociation_enthalpy_kcal_per_mol": 93.5}

C#CC(CCCO)CN(C)C

{"bond": "C-C", "radicals_formed": "[C]#C + CN(C)C[CH]CCCO", "bond_dissociation_enthalpy_kcal_per_mol": 121.0}
{"bond": "C-C", "radicals_formed": "C#C[CH]CN(C)C + [CH2]CCO", "bond_dissociation_enthalpy_kcal_per_mol": 77.0}
{"bond": "C-C", "radicals_formed": "C#CC([CH2])CN(C)C + [CH2]CO", "bond_dissociation_enthalpy_kcal_per_mol": 89.9}
{"bond": "C-C", "radicals_formed": "C#CC(C[CH2])CN(C)C + [CH2]O", "bond_dissociation_enthalpy_kcal_per_mol": 85.6}
{"bond": "C-O", "radicals_formed": "C#CC(CC[CH2])CN(C)C + hydroxyl radical ([OH])", "bond_dissociation_enthalpy_kcal_per_mol": 93.1}
{"bond": "C-C", "radicals_formed": "C#C[CH]CCCO + [CH2]N(C)C", "bond_dissociation_enthalpy_kcal_per_mol": 67.9}
{"bond": "C-N", "radicals_formed": "C#CC([CH2])CCCO + C[N]C", "bond_dissociation_enthalpy_kcal_per_mol": 79.5}
{"bond": "C-N", "radicals_formed": "C#CC(CCCO)C[N]C + methyl radical ([CH3])", "bond_dissociation_enthalpy_kcal_per_mol": 77.5}
{"bond": "C-H", "radicals_formed": "[C]#CC(CCCO)CN(C)C + hydrogen atom ([H])", "bond_dissociation_enthalpy_kcal_per_mol": 132.6}
{"bond": "C-H", "radicals_formed": "C#C[C](CCCO)CN(C)C + hydrogen atom ([H])", "bond_dissociation_enthalpy_kcal_per_mol": 85.4}
{"bond": "C-H", "radicals_formed": "C#CC([CH]CCO)CN(C)C + hydrogen atom ([H])", "bond_dissociation_enthalpy_kcal_per_mol": 95.6}
{"bond": "C-H", "radicals_formed": "C#CC(C[CH]CO)CN(C)C + hydrogen atom ([H])", "bond_dissociation_enthalpy_kcal_per_mol": 98.7}
{"bond": "C-H", "radicals_formed": "C#CC(CC[CH]O)CN(C)C + hydrogen atom ([H])", "bond_dissociation_enthalpy_kcal_per_mol": 93.7}
{"bond": "O-H", "radicals_formed": "C#CC(CCC[O])CN(C)C + hydrogen atom ([H])", "bond_dissociation_enthalpy_kcal_per_mol": 103.8}
{"bond": "C-H", "radicals_formed": "C#CC([CH]N(C)C)CCCO + hydrogen atom ([H])", "bond_dissociation_enthalpy_kcal_per_mol": 92.2}
{"bond": "C-H", "radicals_formed": "C#CC(CCCO)CN([CH2])C + hydrogen atom ([H])", "bond_dissociation_enthalpy_kcal_per_mol": 92.1}

C#CC(CCNC(C)=O)CNC(C)=O

{"bond": "C-C", "radicals_formed": "[C]#C + CC(=O)NC[CH]CCNC(C)=O", "bond_dissociation_enthalpy_kcal_per_mol": 124.2}
{"bond": "C-C", "radicals_formed": "C#C[CH]CNC(C)=O + [CH2]CNC(C)=O", "bond_dissociation_enthalpy_kcal_per_mol": 84.2}
{"bond": "C-C", "radicals_formed": "C#CC([CH2])CNC(C)=O + [CH2]NC(C)=O", "bond_dissociation_enthalpy_kcal_per_mol": 87.8}
{"bond": "C-N", "radicals_formed": "C#CC(C[CH2])CNC(C)=O + CC([NH])=O", "bond_dissociation_enthalpy_kcal_per_mol": 99.1}
{"bond": "C-N", "radicals_formed": "C#CC(CC[NH])CNC(C)=O + acetyl radical (C[C]=O)", "bond_dissociation_enthalpy_kcal_per_mol": 98.0}
{"bond": "C-C", "radicals_formed": "C#CC(CCN[C]=O)CNC(C)=O + methyl radical ([CH3])", "bond_dissociation_enthalpy_kcal_per_mol": 89.0}
{"bond": "C-C", "radicals_formed": "C#C[CH]CCNC(C)=O + [CH2]NC(C)=O", "bond_dissociation_enthalpy_kcal_per_mol": 75.8}
{"bond": "C-N", "radicals_formed": "C#CC([CH2])CCNC(C)=O + CC([NH])=O", "bond_dissociation_enthalpy_kcal_per_mol": 100.5}
{"bond": "C-N", "radicals_formed": "C#CC(C[NH])CCNC(C)=O + acetyl radical (C[C]=O)", "bond_dissociation_enthalpy_kcal_per_mol": 100.0}
{"bond": "C-C", "radicals_formed": "C#CC(CCNC(C)=O)CN[C]=O + methyl radical ([CH3])", "bond_dissociation_enthalpy_kcal_per_mol": 91.0}
{"bond": "C-H", "radicals_formed": "[C]#CC(CCNC(C)=O)CNC(C)=O + hydrogen atom ([H])", "bond_dissociation_enthalpy_kcal_per_mol": 133.0}
{"bond": "C-H", "radicals_formed": "C#C[C](CCNC(C)=O)CNC(C)=O + hydrogen atom ([H])", "bond_dissociation_enthalpy_kcal_per_mol": 86.7}
{"bond": "C-H", "radicals_formed": "C#CC([CH]CNC(C)=O)CNC(C)=O + hydrogen atom ([H])", "bond_dissociation_enthalpy_kcal_per_mol": 100.4}
{"bond": "C-H", "radicals_formed": "C#CC(C[CH]NC(C)=O)CNC(C)=O + hydrogen atom ([H])", "bond_dissociation_enthalpy_kcal_per_mol": 94.7}
{"bond": "N-H", "radicals_formed": "C#CC(CC[N]C(C)=O)CNC(C)=O + hydrogen atom ([H])", "bond_dissociation_enthalpy_kcal_per_mol": 109.4}
{"bond": "C-H", "radicals_formed": "C#CC(CCNC([CH2])=O)CNC(C)=O + hydrogen atom ([H])", "bond_dissociation_enthalpy_kcal_per_mol": 98.3}
{"bond": "C-H", "radicals_formed": "C#CC([CH]NC(C)=O)CCNC(C)=O + hydrogen atom ([H])", "bond_dissociation_enthalpy_kcal_per_mol": 96.9}
{"bond": "N-H", "radicals_formed": "C#CC(CCNC(C)=O)C[N]C(C)=O + hydrogen atom ([H])", "bond_dissociation_enthalpy_kcal_per_mol": 109.8}
{"bond": "C-H", "radicals_formed": "C#CC(CCNC(C)=O)CNC([CH2])=O + hydrogen atom ([H])", "bond_dissociation_enthalpy_kcal_per_mol": 99.7}

C#CC(CCS)CSC

{"bond": "C-C", "radicals_formed": "[C]#C + CSC[CH]CCS", "bond_dissociation_enthalpy_kcal_per_mol": 122.2}
{"bond": "C-C", "radicals_formed": "C#C[CH]CSC + [CH2]CS", "bond_dissociation_enthalpy_kcal_per_mol": 75.4}
{"bond": "C-C", "radicals_formed": "C#CC([CH2])CSC + [CH2]S", "bond_dissociation_enthalpy_kcal_per_mol": 84.1}
{"bond": "C-S", "radicals_formed": "C#CC(C[CH2])CSC + sulfanyl radical ([SH])", "bond_dissociation_enthalpy_kcal_per_mol": 74.3}
{"bond": "C-C", "radicals_formed": "C#C[CH]CCS + [CH2]SC", "bond_dissociation_enthalpy_kcal_per_mol": 69.8}
{"bond": "C-S", "radicals_formed": "C#CC([CH2])CCS + C[S]", "bond_dissociation_enthalpy_kcal_per_mol": 72.8}
{"bond": "C-S", "radicals_formed": "C#CC(C[S])CCS + methyl radical ([CH3])", "bond_dissociation_enthalpy_kcal_per_mol": 72.4}
{"bond": "C-H", "radicals_formed": "[C]#CC(CCS)CSC + hydrogen atom ([H])", "bond_dissociation_enthalpy_kcal_per_mol": 132.9}
{"bond": "C-H", "radicals_formed": "C#C[C](CCS)CSC + hydrogen atom ([H])", "bond_dissociation_enthalpy_kcal_per_mol": 85.0}
{"bond": "C-H", "radicals_formed": "C#CC([CH]CS)CSC + hydrogen atom ([H])", "bond_dissociation_enthalpy_kcal_per_mol": 98.9}
{"bond": "C-H", "radicals_formed": "C#CC(C[CH]S)CSC + hydrogen atom ([H])", "bond_dissociation_enthalpy_kcal_per_mol": 92.4}
{"bond": "S-H", "radicals_formed": "C#CC(CC[S])CSC + hydrogen atom ([H])", "bond_dissociation_enthalpy_kcal_per_mol": 85.5}
{"bond": "C-H", "radicals_formed": "C#CC([CH]SC)CCS + hydrogen atom ([H])", "bond_dissociation_enthalpy_kcal_per_mol": 93.0}
{"bond": "C-H", "radicals_formed": "C#CC(CCS)CS[CH2] + hydrogen atom ([H])", "bond_dissociation_enthalpy_kcal_per_mol": 92.9}

C#CC(CF)CC[N+](=O)[O-]

{"bond": "C-C", "radicals_formed": "[C]#C + O=[N+]([O-])CC[CH]CF", "bond_dissociation_enthalpy_kcal_per_mol": 123.5}
{"bond": "C-C", "radicals_formed": "C#C[CH]CC[N+](=O)[O-] + [CH2]F", "bond_dissociation_enthalpy_kcal_per_mol": 80.1}
{"bond": "C-F", "radicals_formed": "C#CC([CH2])CC[N+](=O)[O-] + fluorine atom ([F])", "bond_dissociation_enthalpy_kcal_per_mol": 112.9}
{"bond": "C-C", "radicals_formed": "C#C[CH]CF + [CH2]C[N+](=O)[O-]", "bond_dissociation_enthalpy_kcal_per_mol": 80.2}
{"bond": "C-C", "radicals_formed": "C#CC([CH2])CF + [CH2][N+](=O)[O-]", "bond_dissociation_enthalpy_kcal_per_mol": 91.3}
{"bond": "C-H", "radicals_formed": "[C]#CC(CF)CC[N+](=O)[O-] + hydrogen atom ([H])", "bond_dissociation_enthalpy_kcal_per_mol": 133.6}
{"bond": "C-H", "radicals_formed": "C#C[C](CF)CC[N+](=O)[O-] + hydrogen atom ([H])", "bond_dissociation_enthalpy_kcal_per_mol": 88.8}
{"bond": "C-H", "radicals_formed": "C#CC([CH]F)CC[N+](=O)[O-] + hydrogen atom ([H])", "bond_dissociation_enthalpy_kcal_per_mol": 100.9}
{"bond": "C-H", "radicals_formed": "C#CC([CH]C[N+](=O)[O-])CF + hydrogen atom ([H])", "bond_dissociation_enthalpy_kcal_per_mol": 100.1}
{"bond": "C-H", "radicals_formed": "C#CC(CF)C[CH][N+](=O)[O-] + hydrogen atom ([H])", "bond_dissociation_enthalpy_kcal_per_mol": 96.6}
{"bond": "C-N", "radicals_formed": "C#CC(C[CH2])CF + O=[N+][O-]", "bond_dissociation_enthalpy_kcal_per_mol": 61.3}

C#CC(CO)CCCl

{"bond": "C-C", "radicals_formed": "[C]#C + OC[CH]CCCl", "bond_dissociation_enthalpy_kcal_per_mol": 125.7}
{"bond": "C-C", "radicals_formed": "C#C[CH]CCCl + [CH2]O", "bond_dissociation_enthalpy_kcal_per_mol": 77.1}
{"bond": "C-O", "radicals_formed": "C#CC([CH2])CCCl + hydroxyl radical ([OH])", "bond_dissociation_enthalpy_kcal_per_mol": 96.3}
{"bond": "C-C", "radicals_formed": "C#C[CH]CO + [CH2]CCl", "bond_dissociation_enthalpy_kcal_per_mol": 80.0}
{"bond": "C-C", "radicals_formed": "C#CC([CH2])CO + [CH2]Cl", "bond_dissociation_enthalpy_kcal_per_mol": 90.1}
{"bond": "C-Cl", "radicals_formed": "C#CC(C[CH2])CO + chlorine atom ([Cl])", "bond_dissociation_enthalpy_kcal_per_mol": 85.6}
{"bond": "C-H", "radicals_formed": "[C]#CC(CO)CCCl + hydrogen atom ([H])", "bond_dissociation_enthalpy_kcal_per_mol": 132.9}
{"bond": "C-H", "radicals_formed": "C#C[C](CO)CCCl + hydrogen atom ([H])", "bond_dissociation_enthalpy_kcal_per_mol": 89.7}
{"bond": "C-H", "radicals_formed": "C#CC([CH]O)CCCl + hydrogen atom ([H])", "bond_dissociation_enthalpy_kcal_per_mol": 96.2}
{"bond": "O-H", "radicals_formed": "C#CC(C[O])CCCl + hydrogen atom ([H])", "bond_dissociation_enthalpy_kcal_per_mol": 106.0}
{"bond": "C-H", "radicals_formed": "C#CC([CH]CCl)CO + hydrogen atom ([H])", "bond_dissociation_enthalpy_kcal_per_mol": 100.1}
{"bond": "C-H", "radicals_formed": "C#CC(CO)C[CH]Cl + hydrogen atom ([H])", "bond_dissociation_enthalpy_kcal_per_mol": 97.8}

C#CC(CS)CCOC(C)=O

{"bond": "C-C", "radicals_formed": "[C]#C + CC(=O)OCC[CH]CS", "bond_dissociation_enthalpy_kcal_per_mol": 122.8}
{"bond": "C-C", "radicals_formed": "C#C[CH]CCOC(C)=O + [CH2]S", "bond_dissociation_enthalpy_kcal_per_mol": 72.4}
{"bond": "C-S", "radicals_formed": "C#CC([CH2])CCOC(C)=O + sulfanyl radical ([SH])", "bond_dissociation_enthalpy_kcal_per_mol": 75.6}
{"bond": "C-C", "radicals_formed": "C#C[CH]CS + [CH2]COC(C)=O", "bond_dissociation_enthalpy_kcal_per_mol": 78.7}
{"bond": "C-C", "radicals_formed": "C#CC([CH2])CS + [CH2]OC(C)=O", "bond_dissociation_enthalpy_kcal_per_mol": 90.4}
{"bond": "C-O", "radicals_formed": "C#CC(C[CH2])CS + CC([O])=O", "bond_dissociation_enthalpy_kcal_per_mol": 89.2}
{"bond": "C-O", "radicals_formed": "C#CC(CS)CC[O] + acetyl radical (C[C]=O)", "bond_dissociation_enthalpy_kcal_per_mol": 100.2}
{"bond": "C-C", "radicals_formed": "C#CC(CS)CCO[C]=O + methyl radical ([CH3])", "bond_dissociation_enthalpy_kcal_per_mol": 93.8}
{"bond": "C-H", "radicals_formed": "[C]#CC(CS)CCOC(C)=O + hydrogen atom ([H])", "bond_dissociation_enthalpy_kcal_per_mol": 132.7}
{"bond": "C-H", "radicals_formed": "C#C[C](CS)CCOC(C)=O + hydrogen atom ([H])", "bond_dissociation_enthalpy_kcal_per_mol": 86.6}
{"bond": "C-H", "radicals_formed": "C#CC([CH]S)CCOC(C)=O + hydrogen atom ([H])", "bond_dissociation_enthalpy_kcal_per_mol": 94.8}
{"bond": "S-H", "radicals_formed": "C#CC(C[S])CCOC(C)=O + hydrogen atom ([H])", "bond_dissociation_enthalpy_kcal_per_mol": 87.3}
{"bond": "C-H", "radicals_formed": "C#CC([CH]COC(C)=O)CS + hydrogen atom ([H])", "bond_dissociation_enthalpy_kcal_per_mol": 100.6}
{"bond": "C-H", "radicals_formed": "C#CC(CS)C[CH]OC(C)=O + hydrogen atom ([H])", "bond_dissociation_enthalpy_kcal_per_mol": 97.5}
{"bond": "C-H", "radicals_formed": "C#CC(CS)CCOC([CH2])=O + hydrogen atom ([H])", "bond_dissociation_enthalpy_kcal_per_mol": 98.6}

C#CCC(CCC#N)C(C)=O

{"bond": "C-C", "radicals_formed": "[C]#C + [CH2]C(CCC#N)C(C)=O", "bond_dissociation_enthalpy_kcal_per_mol": 124.3}
{"bond": "C-C", "radicals_formed": "C#C[CH2] + CC(=O)[CH]CCC#N", "bond_dissociation_enthalpy_kcal_per_mol": 70.4}
{"bond": "C-C", "radicals_formed": "C#CC[CH]C(C)=O + [CH2]CC#N", "bond_dissociation_enthalpy_kcal_per_mol": 83.5}
{"bond": "C-C", "radicals_formed": "C#CCC([CH2])C(C)=O + [CH2]C#N", "bond_dissociation_enthalpy_kcal_per_mol": 84.0}
{"bond": "C-C", "radicals_formed": "C#CCC(C[CH2])C(C)=O + [C]#N", "bond_dissociation_enthalpy_kcal_per_mol": 121.7}
{"bond": "C-C", "radicals_formed": "C#CC[CH]CCC#N + acetyl radical (C[C]=O)", "bond_dissociation_enthalpy_kcal_per_mol": 83.5}
{"bond": "C-C", "radicals_formed": "C#CCC([C]=O)CCC#N + methyl radical ([CH3])", "bond_dissociation_enthalpy_kcal_per_mol": 85.6}
{"bond": "C-H", "radicals_formed": "[C]#CCC(CCC#N)C(C)=O + hydrogen atom ([H])", "bond_dissociation_enthalpy_kcal_per_mol": 133.5}
{"bond": "C-H", "radicals_formed": "C#C[CH]C(CCC#N)C(C)=O + hydrogen atom ([H])", "bond_dissociation_enthalpy_kcal_per_mol": 88.3}
{"bond": "C-H", "radicals_formed": "C#CC[C](CCC#N)C(C)=O + hydrogen atom ([H])", "bond_dissociation_enthalpy_kcal_per_mol": 90.4}
{"bond": "C-H", "radicals_formed": "C#CCC([CH]CC#N)C(C)=O + hydrogen atom ([H])", "bond_dissociation_enthalpy_kcal_per_mol": 100.7}
{"bond": "C-H", "radicals_formed": "C#CCC(C[CH]C#N)C(C)=O + hydrogen atom ([H])", "bond_dissociation_enthalpy_kcal_per_mol": 93.0}
{"bond": "C-H", "radicals_formed": "C#CCC(CCC#N)C([CH2])=O + hydrogen atom ([H])", "bond_dissociation_enthalpy_kcal_per_mol": 96.1}